Calculated isomers (gas phase, 298.15 K):

C13H23FN2O3S2 (±1.3 kJ/mol):

| isomer | enthalpy above the lowest of these (kJ/mol) |
| --- | --- |
| CC[C@H](N)N([C@@H]1C[C@H](F)CS1)[C@H]1C[C@@H](O)O[C@]1(C)C(=O)S | 0 |
| CC[C@H](N)N([C@@H]1C[C@H](O)O[C@]1(C)C(=O)S)[C@@H]1C[C@H](F)CS1 | 11 |
| CC[C@H](N)N([C@H]1C[C@@H](F)CS1)[C@@H]1C[C@H](O)O[C@]1(C)C(=O)S | 16 |
| CC[C@H](N)N([C@H]1C[C@@H](F)CS1)[C@H]1C[C@H](O)O[C@@]1(C)C(=O)S | 21 |

C14H19FN4O3S (±1.4 kJ/mol):

| isomer | enthalpy above the lowest of these (kJ/mol) |
| --- | --- |
| C#C[C@H]1[C@H](/C=N/O)CN[C@](CN)(OCc2csc(F)c2)[C@@H]1NO | 0 |
| C#C[C@H]1[C@H](NO)[C@](CN)(OCc2csc(F)c2)NC[C@H]1/C=N/O | 6 |
| C#C[C@H]1[C@H](NO)[C@](CN)(OCc2csc(F)c2)NC[C@H]1/C=N\O | 9 |
| C#C[C@H]1[C@H](/C=N/O)CN[C@@](CN)(OCc2csc(F)c2)[C@@H]1NO | 14 |

C6H10O3S (±1.9 kJ/mol):

| isomer | enthalpy above the lowest of these (kJ/mol) |
| --- | --- |
| CS(=O)(=O)/C=C/C=C/CO | 0 |
| CO/C=C/C=C/S(C)(=O)=O | 18 |
| CS(=O)(=O)C/C=C/[C@H]1CO1 | 51 |

C4H5F2N5OS (±1 kJ/mol):

| isomer | enthalpy above the lowest of these (kJ/mol) |
| --- | --- |
| Nc1nc(NC(F)(F)/C=N/O)ns1 | 0 |
| Nc1nc(NC(F)(F)/C=N\O)ns1 | 8 |

C16H24N2S (±1.2 kJ/mol):

| isomer | enthalpy above the lowest of these (kJ/mol) |
| --- | --- |
| Cc1nnccc1[C@H](C)[C@H]1CC[C@H]2CCCCS[C@H]21 | 0 |
| Cc1nnccc1[C@H](C)[C@H]1CC[C@@H]2CCCCS[C@@H]21 | 2 |
| Cc1nnccc1[C@H](C)[C@H]1CC[C@H]2CCCCS[C@@H]21 | 8 |
| Cc1nnccc1[C@H](C)[C@H]1CC[C@@H]2CCCCS[C@H]21 | 13 |

C11H10N2O3 (±3 kJ/mol):

| isomer | enthalpy above the lowest of these (kJ/mol) |
| --- | --- |
| N#Cc1ccc(CC(=O)O/N=C/CO)cc1 | 0 |
| CO/C=N/OC(=O)Cc1ccc(C#N)cc1 | 9 |
| N#CCCC(=O)O/N=C\Oc1ccccc1 | 15 |
| N#CCC[C@H](C=O)c1ccc([N+](=O)[O-])cc1 | 112 |
| N#CC[C@H](C=O)Cc1ccc([N+](=O)[O-])cc1 | 113 |
| N#C[C@H](C[C@H]1CO1)c1ccc([N+](=O)[O-])cc1 | 213 |